Isomers, calculated (isolated molecules, 298.15 K)

C12H14N6 (±0.3 kcal/mol):

isomer	relative enthalpy (kcal/mol)
C(=N\[C@H]1CCCCN1)/c1nncc2ncncc12	0.0
C(=N/[C@H]1CCCCN1)/c1nncc2ncncc12	6.3

C8H12BNO4 (±0.6 kcal/mol):

isomer	relative enthalpy (kcal/mol)
O=C1NC(=O)[C@H](C2CCC2)[C@H]1B(O)O	0.0
OB(O)C[C@H](O)[C@@H](O)c1ccncc1	13.9
OB(O)[C@H](O)[C@H](O)Cc1ccncc1	17.0
CCOc1ccncc1[C@H](O)B(O)O	23.7
NCOc1ccc(B(O)OCO)cc1	26.4
OB(O)COCOCc1ccncc1	36.8

C12H19N5O4S (±0.3 kcal/mol):

isomer	relative enthalpy (kcal/mol)
O=C(O)n1cnc(S(=O)(=O)C/N=C/[C@H]2CCCCNCC2)n1	0.0
O=C(O)n1cnc(S(=O)(=O)C/N=C\[C@H]2CCCCNCC2)n1	8.4

C10H10N2O4S (±0.3 kcal/mol):

isomer	relative enthalpy (kcal/mol)
CSCC(=O)O/N=C/c1ccc([N+](=O)[O-])cc1	0.0
CSCC(=O)O/N=C\c1ccc([N+](=O)[O-])cc1	2.7